# Geometry and vibrations (calculated, isolated molecules, Å, at the energy minimum)

## C[C@H]1CS[C@@H](F)[C@H](N(C)N)C1, C7H15FN2S

Harmonic vibrations (cm^-1): 66, 86, 112, 170, 184, 231, 258, 280, 300, 316, 335, 365, 387, 430, 433, 457, 521, 548, 674, 757, 767, 807, 854, 889, 931, 952, 972, 993, 1015, 1064, 1091, 1103, 1115, 1142, 1162, 1166, 1208, 1264, 1270, 1284, 1287, 1323, 1338, 1345, 1374, 1383, 1394, 1407, 1414, 1453, 1473, 1493, 1501, 1503, 1506, 1519, 1662, 2930, 2939, 3026, 3036, 3042, 3050, 3085, 3092, 3099, 3104, 3108, 3136, 3139, 3386, 3559
Zero-point energy: 592.5 kJ/mol
Entropy at 298.15 K (vibrations below 60 cm^-1 counted as 60): 441.7 J/(mol K)
Rotational constants (GHz): 1.101, 0.885, 0.644

26
C[C@H]1CS[C@@H](F)[C@H](N(C)N)C1 C7H15FN2S
H -0.105 2.105 -2.881
H -0.523 -2.119 2.588
H 1.295 1.268 -3.018
H 0.742 -1.000 -2.705
H -1.787 0.727 2.524
H 1.278 -0.882 1.233
H -0.743 -1.275 -1.764
C 1.086 1.680 0.421
C 0.967 0.410 -0.423
H -1.575 -0.363 0.312
C -0.809 0.574 2.066
S -0.400 2.154 1.287
N 0.643 1.680 -2.350
H 0.560 -1.689 -0.139
H -2.225 -1.758 2.289
H -0.795 -0.254 -3.196
H 1.984 0.203 -0.798
C -0.188 -0.538 -2.339
H -1.304 -2.709 1.121
C 0.531 -0.767 0.443
F 2.139 1.464 1.313
N 0.064 0.652 -1.544
C -0.841 -0.593 1.088
H 1.348 2.526 -0.207
C -1.250 -1.868 1.814
H -0.092 0.374 2.864

## C[C@H]1CS[C@@H](F)[C@@H](N(C)N)C1, C7H15FN2S

Harmonic vibrations (cm^-1): 81, 91, 124, 174, 188, 231, 236, 276, 296, 319, 328, 356, 390, 409, 425, 445, 494, 525, 688, 756, 807, 835, 860, 884, 894, 944, 974, 984, 1012, 1059, 1095, 1101, 1138, 1144, 1148, 1173, 1213, 1263, 1274, 1280, 1301, 1322, 1337, 1347, 1372, 1375, 1383, 1409, 1414, 1452, 1471, 1493, 1496, 1504, 1507, 1518, 1669, 2961, 3022, 3030, 3035, 3046, 3054, 3072, 3083, 3102, 3102, 3108, 3113, 3117, 3415, 3560
Zero-point energy: 592.8 kJ/mol
Entropy at 298.15 K (vibrations below 60 cm^-1 counted as 60): 440.5 J/(mol K)
Rotational constants (GHz): 1.356, 0.748, 0.578

26
C[C@H]1CS[C@@H](F)[C@@H](N(C)N)C1 C7H15FN2S
H 0.956 2.379 -0.123
H -2.437 0.593 0.993
N 2.002 -0.193 0.038
F 0.274 1.560 1.571
H 2.822 -1.241 1.492
S -1.333 2.171 -0.430
C 0.250 1.605 0.176
H 4.012 0.310 -0.102
H -2.265 -2.661 -0.867
C -0.355 -0.847 -0.087
H 2.136 0.155 2.024
H 2.964 1.116 -1.273
H -2.774 -1.919 0.649
H -3.654 -1.570 -0.842
H 0.044 -1.784 -0.481
N 2.020 -0.634 1.391
C -2.664 -1.748 -0.423
C 3.041 0.783 -0.238
C -2.323 0.697 -0.088
H 0.731 0.384 -1.461
H -3.304 0.912 -0.511
H -1.633 -0.425 -1.762
H 2.995 1.661 0.422
C 0.668 0.240 -0.378
H -0.444 -0.973 0.993
C -1.731 -0.572 -0.682